Electron affinities of radicals (computed, isolated molecules, 298.15 K, ±0.5 kcal/mol):

radical	anion	electron affinity (kcal/mol)
CC(C)[C]1CC(Cl)CCC1=O	CC(C)[C-]1CC(Cl)CCC1=O	44.2
CC(C)C1CC(Cl)C[CH]C1=O	CC(C)C1CC(Cl)C[CH-]C1=O	45.2